Electron affinities of radicals (computed, isolated molecules, 298.15 K, machine-learned potential, ±0.02 eV)

radical	anion	electron affinity (eV)
[NH]c1ccc(C2CCC(CC(=O)O)C2)cc1	[NH-]c1ccc(C2CCC(CC(=O)O)C2)cc1	1.646
Nc1ccc(C2CCC([CH]C(=O)O)C2)cc1	Nc1ccc(C2CCC([CH-]C(=O)O)C2)cc1	1.776
Nc1ccc(C2CCC(CC([O])=O)C2)cc1	Nc1ccc(C2CCC(CC(=O)[O-])C2)cc1	3.475
[NH]c1ccc(C2CCCC2)cc1	[NH-]c1ccc(C2CCCC2)cc1	1.572
[O]C(=O)C1CCC(Br)C1	O=C([O-])C1CCC(Br)C1	3.671
O=C(O)[C]1CCC(Br)C1	O=C(O)[C-]1CCC(Br)C1	1.807
[O]C(=O)C1CCC(C(F)(F)F)C1	O=C([O-])C1CCC(C(F)(F)F)C1	3.781
O=C(O)[C]1CCC(C(F)(F)F)C1	O=C(O)[C-]1CCC(C(F)(F)F)C1	1.799
[O]C(=O)C1CCC(C2CC2)C1	O=C([O-])C1CCC(C2CC2)C1	3.405
O=C(O)[C]1CCC(C2CC2)C1	O=C(O)[C-]1CCC(C2CC2)C1	1.513
[O]C(=O)C1CCC(Cc2ccccc2)C1	O=C([O-])C1CCC(Cc2ccccc2)C1	3.589
O=C(O)[C]1CCC(Cc2ccccc2)C1	O=C(O)[C-]1CCC(Cc2ccccc2)C1	1.517